**Bond dissociation enthalpies, computed (gas phase, 298.15 K, ±0.019 eV)**

CC(=S)CC#N:

| bond | radicals formed | bond dissociation enthalpy (eV) |
| --- | --- | --- |
| C-C | [CH3] (methyl radical) + N#CC[C]=S | 3.797 |
| C-C | C[C]=S + [CH2]C#N | 3.253 |
| C-C | [CH2]C(C)=S + [C]#N | 4.356 |
| C-H | [CH2]C(=S)CC#N + [H] (hydrogen atom) | 3.596 |
| C-H | CC(=S)[CH]C#N + [H] (hydrogen atom) | 3.448 |

NCc1nnns1:

| bond | radicals formed | bond dissociation enthalpy (eV) |
| --- | --- | --- |
| C-N | [NH2] (amino radical) + [CH2]c1nnns1 | 3.313 |
| C-C | [CH2]N + [c]1nnns1 | 4.414 |
| N-H | [NH]Cc1nnns1 + [H] (hydrogen atom) | 4.367 |
| C-H | N[CH]c1nnns1 + [H] (hydrogen atom) | 3.334 |

C=CC(=O)Cc1ccc(C(F)(F)F)cc1:

| bond | radicals formed | bond dissociation enthalpy (eV) |
| --- | --- | --- |
| C-C | [CH]=C (vinyl radical) + O=[C]Cc1ccc(C(F)(F)F)cc1 | 4.145 |
| C-C | C=C[C]=O + [CH2]c1ccc(C(F)(F)F)cc1 | 3.069 |
| C-C | [CH2]C(=O)C=C + FC(F)(F)c1cc[c]cc1 | 4.216 |
| C-C | C=CC(=O)Cc1cc[c]cc1 + F[C](F)F | 4.802 |
| C-F | C=CC(=O)Cc1ccc([C](F)F)cc1 + [F] (fluorine atom) | 5.168 |
| C-H | [CH]=CC(=O)Cc1ccc(C(F)(F)F)cc1 + [H] (hydrogen atom) | 4.780 |
| C-H | C=[C]C(=O)Cc1ccc(C(F)(F)F)cc1 + [H] (hydrogen atom) | 4.681 |
| C-H | C=CC(=O)[CH]c1ccc(C(F)(F)F)cc1 + [H] (hydrogen atom) | 3.627 |
| C-H | C=CC(=O)Cc1[c]cc(C(F)(F)F)cc1 + [H] (hydrogen atom) | 4.916 |
| C-H | C=CC(=O)Cc1c[c]c(C(F)(F)F)cc1 + [H] (hydrogen atom) | 4.950 |